Computed electron affinities of radicals (gas phase, 298.15 K, ±0.5 kcal/mol)

radical                 anion                    electron affinity (kcal/mol)
CCC1CCC[C](C#N)N1       CCC1CCC[C-](C#N)N1       21.5
CCC1CCCC(C)[N]1         CCC1CCCC(C)[N-]1         22.7
CCC1CCCC(C(C)C)[N]1     CCC1CCCC(C(C)C)[N-]1     23.9
CCC1CCCC(C(C)(C)C)[N]1  CCC1CCCC(C(C)(C)C)[N-]1  24.5
CC1CCCC(c2ccccc2)[N]1   CC1CCCC(c2ccccc2)[N-]1   28.0
CCC1CCCC(O)[N]1         CCC1CCCC(O)[N-]1         30.0
CCC1CCCC(C(F)(F)F)[N]1  CCC1CCCC(C(F)(F)F)[N-]1  33.7
CCC1CCCC(C(N)=O)[N]1    CCC1CCCC(C(N)=O)[N-]1    34.6
CCC1CCCC(C#N)[N]1       CCC1CCCC(C#N)[N-]1       37.6
CCC1CCCC([O])N1         CCC1CCCC([O-])N1         50.0
CCC1CCCC([S])N1         CCC1CCCC([S-])N1         51.2
CCC1CCCC(C([NH])=O)N1   CCC1CCCC(C([NH-])=O)N1   69.3
CCC1CCCC(C([O])=O)N1    CCC1CCCC(C(=O)[O-])N1    83.0